## Reaction enthalpies from bond strengths, computed (isolated molecules, 298.15 K, bond dissociation enthalpies in kcal/mol, machine-learned potential, ±0.6 kcal/mol)

C=CC(OC(=O)CCC#N)C1CCC1 + [H][H] -> N#CCCC(=O)OCC1CCC1 + C=C: ΔH -5.0 kcal/mol
  broken: C-C in C=CC(OC(=O)CCC#N)C1CCC1 98.4, H-H in [H][H] 104.1
  formed: C-H in N#CCCC(=O)OCC1CCC1 97.0, C-H in C=C 110.5

C=CC(OC(=O)CCC#N)c1ccc(C#N)cc1 + Cl -> N#CCCl + C=CC(OC(C)=O)c1ccc(C#N)cc1: ΔH 12.2 kcal/mol
  broken: C-C in C=CC(OC(=O)CCC#N)c1ccc(C#N)cc1 78.9, Cl-H in Cl 103.0
  formed: C-Cl in N#CCCl 71.1, C-H in C=CC(OC(C)=O)c1ccc(C#N)cc1 98.6